## Calculated enthalpies of isomers (gas phase, 298.15 K)

### C13H18O2 (±0.2 kcal/mol)

isomer,enthalpy above the lowest of these (kcal/mol)
CO[C@@H]1CCC[C@H](Cc2ccccc2)O1,1.8
CO[C@@H]1CCC[C@@H](Cc2ccccc2)O1,0.0

### C11H19NO (±0.2 kcal/mol)

isomer,enthalpy above the lowest of these (kcal/mol)
C=C[C@@H]1CC[C@H]2CCCN[C@@H]2OC1,0.5
C=C[C@@H]1CC[C@@H]2CCCN[C@H]2OC1,0.0
C=C[C@@H]1CC[C@@H]2CCCN[C@@H]2OC1,2.3
C=C[C@@H]1CC[C@H]2CCCN[C@H]2OC1,1.1

### C9H10BrFO2S (±0.6 kcal/mol)

isomer,enthalpy above the lowest of these (kcal/mol)
CS(=O)(=O)[C@@H](Br)Cc1ccc(F)cc1,2.5
CS(=O)(=O)C[C@@H](Br)c1ccc(F)cc1,0.0

### C8H10N4O4S2 (±0.8 kcal/mol)

isomer,enthalpy above the lowest of these (kcal/mol)
C=Cc1cc(S(=O)(=O)NC(=O)OCN)nnc1S,8.0
CS(=O)(=O)[C@@]1(NO)CSc2ncnc(C(N)=O)c21,0.0

### C15H26S (±0.7 kcal/mol)

isomer,enthalpy above the lowest of these (kcal/mol)
C1CC[C@@H]2CC[C@@H]3CSCC[C@H]3CC[C@H]2C1,2.3
C1CCC[C@@H]2S[C@@H]3CCCC[C@H]3C[C@H]2CC1,0.0

### C13H15ClF3N (±0.3 kcal/mol)

isomer,enthalpy above the lowest of these (kcal/mol)
FC(F)(F)[C@@H]1C[C@H](CCCc2cccc(Cl)c2)N1,0.0
FC(F)(F)[C@@H]1C[C@@H](CCCc2cccc(Cl)c2)N1,0.2

### C12H10FNO (±0.7 kcal/mol)

isomer,enthalpy above the lowest of these (kcal/mol)
C=C[C@@H](F)O/C=C\c1ccc(C#N)cc1,52.9
C=C[C@@H](C#N)O/C=C\c1ccc(F)cc1,65.1
C=CO[C@@H](/C=C\C#N)c1ccc(F)cc1,59.9
OCc1ncccc1-c1ccc(F)cc1,21.5
CC(=O)c1ccc(-c2ccc(F)cc2)[nH]1,12.3
Fc1ccc(C/N=C/c2ccco2)cc1,47.1
CC#CCC(=O)/N=C/c1ccc(F)cc1,62.1
CC#C/C=N\C(=O)Cc1ccc(F)cc1,64.1
C#CCCC(=O)/N=C/c1ccc(F)cc1,64.3
CC(=O)Nc1ccc2cccc(F)c2c1,0.0
COc1ncccc1-c1ccc(F)cc1,23.4
C=CO[C@@H](F)/C=C/c1ccc(C#N)cc1,52.8

### C12H13NO3 (±0.3 kcal/mol)

isomer,enthalpy above the lowest of these (kcal/mol)
C=C(/C=C/c1ccc([N+](=O)[O-])cc1)CCO,0.0
C=C(/C=C\c1ccc([N+](=O)[O-])cc1)CCO,4.9